# Isomers (calculated, gas phase, 298.15 K)

## C15H23NO2Si (±3 kJ/mol)

isomer,ΔH relative to the lowest isomer listed (kJ/mol)
CC[Si](C)(C)c1c(C(C)=O)ccc(C)c1NC(C)=O,0.0
C[Si](C)(C)c1ccc(C(=O)O[C@@H]2CCCNC2)cc1,11.1

## C15H26N4O4S (±1.4 kJ/mol)

isomer,ΔH relative to the lowest isomer listed (kJ/mol)
N#CCO[C@@H]1CCN[C@@](O)(CC[C@@]23CNC[C@@H](S(N)(=O)=O)[C@@H]2C3)C1,0.0
N#CCO[C@@H]1CCN[C@@](O)(CC[C@]23CNC[C@@H](S(N)(=O)=O)[C@@H]2C3)C1,136.8

## C13H18 (±1 kJ/mol)

isomer,ΔH relative to the lowest isomer listed (kJ/mol)
CC#C[C@@H]1C=CCC[C@H]1C1CCC1,1.1
CC#C[C@@H]1C=CCC[C@@H]1C1CCC1,0.0

## C14H23N (±3 kJ/mol)

isomer,ΔH relative to the lowest isomer listed (kJ/mol)
CC(C)CNc1cccc(C(C)(C)C)c1,4.3
CC(C)c1cccc(NCC(C)(C)C)c1,0.0
CC(C)c1cccc(N(C)C)c1C(C)C,67.6
CN(C)c1cccc(CCC(C)(C)C)c1,40.4

## C11H11FO3 (±3 kJ/mol)

isomer,ΔH relative to the lowest isomer listed (kJ/mol)
CC(=O)O/C=C/[C@@H](O)c1ccc(F)cc1,72.0
COc1ccc(COC(=O)/C=C/F)cc1,114.9
COC(=O)/C=C(\O)Cc1ccc(F)cc1,10.7
Cc1ccc(CC(=O)OC(=O)CF)cc1,0.0
O=C(/C=C/c1ccc(F)cc1)OCCO,62.9
COC(=O)CCC(=O)c1cccc(F)c1,5.0
CC(=O)O[C@@H](C=O)Cc1ccc(F)cc1,27.1
COC(=O)CCC(=O)c1ccc(F)cc1,2.9

## C14H10N2O2 (±3 kJ/mol)

isomer,ΔH relative to the lowest isomer listed (kJ/mol)
C#Cc1cncc2cc(C(C)=O)cc(/C=N/O)c12,353.9
COC(=O)c1cc2c(ccc3ccncc32)cn1,0.0
O=C(Nc1ccccc1)c1cncc2occc12,50.5
O=C(Nc1ccccc1)c1ccnc2cocc12,106.2
O=C(Oc1ccc2ccccc2c1)c1c[nH]cn1,6.8